**Electron affinities of radicals (computed, isolated molecules, 298.15 K, from a machine-learned potential, ±0.5 kcal/mol)**

| radical | anion | electron affinity (kcal/mol) |
| --- | --- | --- |
| CC(=O)CN[CH]C#N | CC(=O)CN[CH-]C#N | 26.1 |
| CC(=O)[CH]NCC#N | CC(=O)[CH-]NCC#N | 39.8 |
| CC(=O)C[N]CC#N | CC(=O)C[N-]CC#N | 45.5 |
| [CH2]C(=O)CNCC#N | [CH2-]C(=O)CNCC#N | 55.9 |